Bonds broken and formed (computed, gas phase, 298.15 K, bond dissociation enthalpies in kJ/mol, ±3 kJ/mol):

CC(C=O)C(F)(F)F + hydrogen chloride (Cl) -> chloromethane (CCl) + O=CCC(F)(F)F: ΔH 39.8 kJ/mol
  broken: C-C in CC(C=O)C(F)(F)F 363.4, Cl-H in hydrogen chloride (Cl) 431.1
  formed: C-Cl in chloromethane (CCl) 349.7, C-H in O=CCC(F)(F)F 405.0

C=Cc1cnncc1S(=O)(=O)c1cc2ncncc2c(C=C)n1 + chloromethane (CCl) -> methane (C) + C=Cc1cnnc(Cl)c1S(=O)(=O)c1cc2ncncc2c(C=C)n1: ΔH 2.4 kJ/mol
  broken: H-C in C=Cc1cnncc1S(=O)(=O)c1cc2ncncc2c(C=C)n1 466.0, C-Cl in chloromethane (CCl) 349.7
  formed: H-C in methane (C) 438.0, C-Cl in C=Cc1cnnc(Cl)c1S(=O)(=O)c1cc2ncncc2c(C=C)n1 375.3